Computed dissociation curves of C[C@@H](F)C1CC1 and ethanol (CCO), F···H (gas phase, molecules kept rigid in the shapes that they have in contact, zero with the same shapes far apart, ±0.4 kJ/mol):

distance (Å)	energy (kJ/mol)
1.56	-9.2
1.76	-21.7
1.96	-24.3
2.16	-22.9
2.36	-20.2
2.66	-15.7
2.96	-11.9
3.46	-7.5
3.96	-4.8
4.96	-2.2
5.96	-1.2
7.96	-0.4